## Bond strengths of CS(=O)(=O)CC(=O)C(=O)O (calculated, isolated molecules, 298.15 K, some bonds left out, from a machine-learned potential, ±0.5 kcal/mol)

| bond | radicals formed | bond dissociation enthalpy (kcal/mol) |
| --- | --- | --- |
| C-O | CS(=O)(=O)CC(=O)[C]=O + hydroxyl radical ([OH]) | 106.3 |
| C-H | [CH2]S(=O)(=O)CC(=O)C(=O)O + hydrogen atom ([H]) | 104.7 |
| C-H | CS(=O)(=O)[CH]C(=O)C(=O)O + hydrogen atom ([H]) | 99.0 |
| C-C | [CH2]S(C)(=O)=O + O=[C]C(=O)O | 86.7 |
| C-C | CS(=O)(=O)C[C]=O + O=[C]O | 81.3 |
| C-S | methyl radical ([CH3]) + O=C(O)C(=O)C[S](=O)=O | 73.7 |
| C-S | C[S](=O)=O + [CH2]C(=O)C(=O)O | 60.5 |